# Computed bond strengths of FC(F)c1nccnn1 (isolated molecules, 298.15 K, ±0.5 kcal/mol)

bond: radicals formed, bond dissociation enthalpy (kcal/mol)
C-F: [F] + F[CH]c1nccnn1, 107.2
C-C: F[CH]F + [c]1nccnn1, 101.6
C-H: F[C](F)c1nccnn1 + [H], 104.3
C-H: FC(F)c1n[c]cnn1 + [H], 106.2
C-H: FC(F)c1nc[c]nn1 + [H], 109.8